**Conformers, calculated (isolated molecules, atoms numbered as in the SMILES, hydrogens last, machine-learned potential, ±0.4 kJ/mol)**

COC/C(Cl)=N/O:

conformer	shape	relative energy (kJ/mol)
1	C1-O2-C3-C4 67°; O2-C3-C4-Cl5 57°; C4-N6-O7-H13 180°	0.0
2	C1-O2-C3-C4 -175°; O2-C3-C4-Cl5 63°; C4-N6-O7-H13 -180°	4.5
3	C1-O2-C3-C4 -68°; O2-C3-C4-Cl5 -58°; C4-N6-O7-H13 0°	4.8
4	C1-O2-C3-C4 -104°; O2-C3-C4-Cl5 61°; C4-N6-O7-H13 180°	8.0
5	C1-O2-C3-C4 -178°; O2-C3-C4-Cl5 61°; C4-N6-O7-H13 -1°	9.2

COC/C(Cl)=N\O:

conformer	shape	relative energy (kJ/mol)
1	C1-O2-C3-C4 68°; O2-C3-C4-Cl5 52°; C4-N6-O7-H13 179°	0.0
2	C1-O2-C3-C4 -180°; O2-C3-C4-Cl5 1°; C4-N6-O7-H13 -180°	4.7
3	C1-O2-C3-C4 177°; O2-C3-C4-Cl5 -55°; C4-N6-O7-H13 -178°	4.9
4	C1-O2-C3-C4 -66°; O2-C3-C4-Cl5 105°; C4-N6-O7-H13 -178°	6.8
5	C1-O2-C3-C4 -70°; O2-C3-C4-Cl5 146°; C4-N6-O7-H13 11°; hydrogen bond O7-H···O2 1.82 Å	10.2

C[C@H](/C=N\O)c1ccnc(S)c1:

conformer	shape	relative energy (kJ/mol)
1	C1-C2-C3-N4 133°; C3-N4-O5-H18 -177°; C1-C2-C6-C7 -173°; N9-C10-S11-H21 1°	0.0
2	C1-C2-C3-N4 141°; C3-N4-O5-H18 -179°; C1-C2-C6-C7 34°; N9-C10-S11-H21 0°	1.1
3	C1-C2-C3-N4 -72°; C3-N4-O5-H18 -178°; C1-C2-C6-C7 177°; N9-C10-S11-H21 0°	9.9

CC(=O)Nc1cc(O)cc(CCC(F)F)c1[C@H](N)Cc1cccs1:

conformer	shape	relative energy (kJ/mol)
1	C1-C2-N4-C5 -179°; C2-N4-C5-C6 -18°; C6-C7-O8-H30 2°; C9-C10-C11-C12 100°; C10-C11-C12-C13 -59°; hydrogen bond N4-H···N18 1.93 Å	0.0
2	C1-C2-N4-C5 -179°; C2-N4-C5-C6 -16°; C6-C7-O8-H30 1°; C9-C10-C11-C12 -100°; C10-C11-C12-C13 -173°; hydrogen bond N4-H···N18 1.90 Å	1.2
3	C1-C2-N4-C5 178°; C2-N4-C5-C6 -16°; C6-C7-O8-H30 2°; C9-C10-C11-C12 -100°; C10-C11-C12-C13 -178°; hydrogen bond N4-H···N18 1.91 Å	5.0
4	C1-C2-N4-C5 179°; C2-N4-C5-C6 -15°; C6-C7-O8-H30 1°; C9-C10-C11-C12 -83°; C10-C11-C12-C13 -77°; hydrogen bond N4-H···N18 1.89 Å	5.1
5	C1-C2-N4-C5 -178°; C2-N4-C5-C6 -17°; C6-C7-O8-H30 2°; C9-C10-C11-C12 -2°; C10-C11-C12-C13 178°; hydrogen bond N4-H···N18 1.90 Å	9.3